Relaxed molecules, calculated positions (Å). Atoms in no particular order

Positions:
C1 2.628 2.312 -0.666
H2 2.074 4.251 -1.408
C3 -1.194 -1.927 0.911
H4 0.112 -3.588 1.374
O5 -4.475 -2.533 0.123
C6 0.991 -1.633 0.673
O7 -1.003 -0.650 0.470
H8 -3.079 -1.817 1.754
C9 0.805 0.817 -0.139
C10 -0.012 -2.572 1.050
C11 2.175 1.084 -0.211
H12 3.690 2.505 -0.717
N13 -2.500 -2.351 1.121
H14 -1.163 1.604 -0.478
O15 -2.676 -2.886 -1.052
H16 2.053 -1.793 0.652
H17 2.886 0.328 0.094
C18 1.720 3.294 -1.052
C19 0.341 -0.482 0.328
C20 -0.103 1.805 -0.527
H21 -0.355 3.792 -1.279
N22 -3.273 -2.596 -0.042
C23 0.356 3.036 -0.980

SMILES: O=[N+]([O-])Nc1ccc(-c2ccccc2)o1


Positions:
H1 1.135 -3.401 -2.987
H2 1.757 -2.540 1.143
H3 -3.452 4.141 0.141
C4 1.140 1.334 0.512
H5 2.182 -4.317 -1.881
H6 2.105 -0.398 -0.308
H7 1.316 1.026 1.542
H8 -0.935 -0.386 -0.186
C9 -2.530 3.582 0.219
H10 0.164 2.682 -1.630
C11 -2.182 2.969 1.417
C12 0.027 -0.896 -0.072
H13 -0.661 -2.223 1.459
H14 1.418 -2.187 2.700
H15 -1.938 3.955 -1.811
H16 1.982 1.970 0.228
N17 1.427 -1.812 1.762
H18 -0.725 1.783 2.453
C19 1.140 0.100 -0.392
C20 -1.679 3.474 -0.877
O21 1.211 -2.767 -1.019
C22 1.231 -3.802 -1.973
C23 -0.993 2.251 1.515
C24 0.005 -2.028 -1.082
C25 -0.495 2.756 -0.773
C26 0.078 -1.415 1.368
H27 -0.842 -2.697 -0.882
H28 1.029 0.415 -1.433
H29 0.416 -4.513 -1.801
H30 -0.121 -1.622 -2.094
H31 -0.245 -0.619 2.042
H32 -2.833 3.052 2.277
C33 -0.134 2.131 0.423

SMILES: COC[C@@H](CN)CCc1ccccc1